# Computed conformers (gas phase, atoms numbered as in the SMILES, hydrogens last, ±0.1 kcal/mol)

## OC[C@H]1CCCCN1CCc1nnon1

| conformer | shape | energy above the lowest (kcal/mol) |
| --- | --- | --- |
| 1 | H16-O1-C2-C3 -32°; O1-C2-C3-C4 -71°; C7-N8-C9-C10 65°; N8-C9-C10-C11 48°; C9-C10-C11-N12 -99°; C2 on C3 equatorial; C9 on N8 equatorial; hydrogen bond O1-H···N8 2.23 Å | 0.00 |
| 2 | H16-O1-C2-C3 -29°; O1-C2-C3-C4 -69°; C7-N8-C9-C10 -71°; N8-C9-C10-C11 174°; C9-C10-C11-N12 -71°; C2 on C3 equatorial; C9 on N8 equatorial; hydrogen bond O1-H···N8 2.21 Å | 0.33 |
| 3 | H16-O1-C2-C3 -27°; O1-C2-C3-C4 -70°; C7-N8-C9-C10 -56°; N8-C9-C10-C11 -67°; C9-C10-C11-N12 -62°; C2 on C3 equatorial; C9 on N8 equatorial; hydrogen bond O1-H···N8 2.19 Å | 1.01 |
| 4 | H16-O1-C2-C3 -178°; O1-C2-C3-C4 156°; C7-N8-C9-C10 -65°; N8-C9-C10-C11 177°; C9-C10-C11-N12 -70°; C2 on C3 equatorial; C9 on N8 equatorial | 1.56 |
| 5 | H16-O1-C2-C3 33°; O1-C2-C3-C4 -176°; C7-N8-C9-C10 74°; N8-C9-C10-C11 176°; C9-C10-C11-N12 -69°; C2 on C3 axial; C9 on N8 axial; hydrogen bond O1-H···N8 2.13 Å | 1.66 |

## C[Si](C)(C)[C@H]1N[C@H]1/C=C/[C@@]12CCSCS[C@@]13CCO[C@@H]3CCS2

| conformer | shape | energy above the lowest (kcal/mol) |
| --- | --- | --- |
| 1 | C1-Si2-C5-N6 -120°; N6-C7-C8-C9 -10°; C8-C9-C10-C11 -5°; C9 on C10 axial; C11 on C10 equatorial; S15 on C16 axial; C17 on C16 equatorial; O19 on C20 equatorial | 0.00 |
| 2 | C1-Si2-C5-N6 -37°; N6-C7-C8-C9 -167°; C8-C9-C10-C11 -24°; C9 on C10 axial; C11 on C10 equatorial; S15 on C16 axial; C17 on C16 equatorial; O19 on C20 equatorial | 1.24 |
| 3 | C1-Si2-C5-N6 81°; N6-C7-C8-C9 -33°; C8-C9-C10-C11 104°; C9 on C10 axial; C11 on C10 equatorial; S15 on C16 axial; C17 on C16 equatorial; O19 on C20 equatorial | 2.33 |
| 4 | C1-Si2-C5-N6 -133°; N6-C7-C8-C9 -140°; C8-C9-C10-C11 136° | 3.85 |

## C[Si](C)(C)[C@H]1N[C@H]1/C=C\[C@]12CCSCS[C@@]13CCO[C@H]3CCS2

| conformer | shape | energy above the lowest (kcal/mol) |
| --- | --- | --- |
| 1 | C1-Si2-C5-N6 -46°; N6-C7-C8-C9 -168°; C8-C9-C10-C11 -51°; C9 on C10 axial; C11 on C10 equatorial; S15 on C16 equatorial; C17 on C16 axial; O19 on C20 equatorial | 0.00 |
| 2 | C1-Si2-C5-N6 -28°; N6-C7-C8-C9 -53°; C8-C9-C10-C11 -35°; C9 on C10 axial; C11 on C10 equatorial; S15 on C16 equatorial; C17 on C16 axial; O19 on C20 equatorial | 0.68 |
| 3 | C1-Si2-C5-N6 -159°; N6-C7-C8-C9 -158°; C8-C9-C10-C11 -54°; C9 on C10 axial; C11 on C10 equatorial; S15 on C16 equatorial; C17 on C16 axial; O19 on C20 equatorial | 1.12 |
| 4 | C1-Si2-C5-N6 -167°; N6-C7-C8-C9 -161°; C8-C9-C10-C11 -42°; C9 on C10 axial; C11 on C10 equatorial; S15 on C16 equatorial; C17 on C16 axial; O19 on C20 equatorial | 1.93 |

## C[Si](C)(C)[C@H]1N[C@H]1/C=C\[C@@]12CCSCS[C@]13CCO[C@H]3CCS2

| conformer | shape | energy above the lowest (kcal/mol) |
| --- | --- | --- |
| 1 | C1-Si2-C5-N6 -14°; N6-C7-C8-C9 -112°; C8-C9-C10-C11 47° | 0.00 |
| 2 | C1-Si2-C5-N6 -148°; N6-C7-C8-C9 -104°; C8-C9-C10-C11 46° | 0.33 |
| 3 | C1-Si2-C5-N6 -38°; N6-C7-C8-C9 -154°; C8-C9-C10-C11 49° | 0.49 |
| 4 | C1-Si2-C5-N6 78°; N6-C7-C8-C9 -162°; C8-C9-C10-C11 48° | 0.54 |
| 5 | C1-Si2-C5-N6 -142°; N6-C7-C8-C9 -84°; C8-C9-C10-C11 39° | 3.43 |